**Conformers, calculated (isolated molecules, atoms numbered as in the SMILES, hydrogens last, machine-learned potential, ±0.1 kcal/mol)**

OB(O)c1cc(S)ccc1CSc1cccc2nnccc12:

conformer  shape                                                                                           relative energy (kcal/mol)
1          H23-O1-B2-O3 2°; O1-B2-O3-H24 -5°; O1-B2-C4-C5 -26°; C5-C6-S7-H26 -175°; C9-C10-C11-S12 78°     0.00
2          H23-O1-B2-O3 175°; O1-B2-O3-H24 172°; O1-B2-C4-C5 -49°; C5-C6-S7-H26 -174°; C9-C10-C11-S12 76°  0.61
3          H23-O1-B2-O3 2°; O1-B2-O3-H24 -1°; O1-B2-C4-C5 -154°; C5-C6-S7-H26 172°; C9-C10-C11-S12 -81°    0.82
4          H23-O1-B2-O3 -177°; O1-B2-O3-H24 4°; O1-B2-C4-C5 44°; C5-C6-S7-H26 8°; C9-C10-C11-S12 -115°     0.88
5          H23-O1-B2-O3 -5°; O1-B2-O3-H24 -1°; O1-B2-C4-C5 146°; C5-C6-S7-H26 177°; C9-C10-C11-S12 108°    0.99

C[C@@H](c1ccncn1)c1cc[nH]c1/N=C/[C@H](CN)Nc1nnno1:

conformer  shape                                                                                                    relative energy (kcal/mol)
1          C1-C2-C3-C4 82°; C1-C2-C9-C10 -1°; N12-C13-N14-C15 161°; N14-C15-C16-C17 -15°; C15-C16-C17-N18 -68°      0.00
2          C1-C2-C3-C4 90°; C1-C2-C9-C10 -1°; N12-C13-N14-C15 167°; N14-C15-C16-C17 112°; C15-C16-C17-N18 -70°      0.60
3          C1-C2-C3-C4 81°; C1-C2-C9-C10 -25°; N12-C13-N14-C15 -140°; N14-C15-C16-C17 135°; C15-C16-C17-N18 -57°    0.76
4          C1-C2-C3-C4 175°; C1-C2-C9-C10 100°; N12-C13-N14-C15 -165°; N14-C15-C16-C17 120°; C15-C16-C17-N18 -178°  3.89
5          C1-C2-C3-C4 76°; C1-C2-C9-C10 10°; N12-C13-N14-C15 140°; N14-C15-C16-C17 117°; C15-C16-C17-N18 64°       5.44

NN[C@@]12CCC[C@@H]1[C@@H]1NCCC[C@H]1C2:

conformer  shape                                                                              relative energy (kcal/mol)
1          H15-N1-N2-C3 30°; N1-N2-C3-C4 77°; C7 on C8 equatorial; C14 on C13 equatorial      0.00
2          H15-N1-N2-C3 29°; N1-N2-C3-C4 -167°; C7 on C8 equatorial; C14 on C13 equatorial    0.29
3          H15-N1-N2-C3 -152°; N1-N2-C3-C4 -167°; C7 on C8 equatorial; C14 on C13 equatorial  0.58
4          H15-N1-N2-C3 -87°; N1-N2-C3-C4 78°; C7 on C8 equatorial; C14 on C13 equatorial     0.81
5          H15-N1-N2-C3 -32°; N1-N2-C3-C4 64°; C7 on C8 equatorial; C14 on C13 equatorial     1.00

NN[C@@]12CCC[C@@H]1[C@H]1NCCC[C@H]1C2:

conformer  shape                                                                       relative energy (kcal/mol)
1          H15-N1-N2-C3 -88°; N1-N2-C3-C4 73°; C7 on C8 axial; C14 on C13 equatorial   0.00
2          H15-N1-N2-C3 89°; N1-N2-C3-C4 72°; C7 on C8 axial; C14 on C13 equatorial    0.62
3          H15-N1-N2-C3 91°; N1-N2-C3-C4 -167°; C7 on C8 axial; C14 on C13 equatorial  0.93
4          H15-N1-N2-C3 -82°; N1-N2-C3-C4 -50°; C7 on C8 axial; C14 on C13 equatorial  2.58
5          H15-N1-N2-C3 -157°; N1-N2-C3-C4 72°                                         3.54

NN[C@@]12CCC[C@H]1[C@@H]1NCCC[C@@H]1C2:

conformer  shape                                                                      relative energy (kcal/mol)
1          H15-N1-N2-C3 -88°; N1-N2-C3-C4 73°                                         0.00
2          H15-N1-N2-C3 -88°; N1-N2-C3-C4 74°                                         0.50
3          H15-N1-N2-C3 89°; N1-N2-C3-C4 73°                                          0.63
4          H15-N1-N2-C3 -29°; N1-N2-C3-C4 66°; C7 on C8 axial; C14 on C13 equatorial  0.74
5          H15-N1-N2-C3 29°; N1-N2-C3-C4 72°                                          0.92

OCC[C@@H](O)[C@@H](O)C[SiH3]:

conformer  shape                                                                                                                                                      relative energy (kcal/mol)
1          H10-O1-C2-C3 48°; O1-C2-C3-C4 -73°; C2-C3-C4-O5 59°; C3-C4-O5-H16 170°; C3-C4-C6-O7 -177°; hydrogen bond O1-H···O5 1.99 Å; hydrogen bond O5-H···O7 2.24 Å  0.00
2          H10-O1-C2-C3 176°; O1-C2-C3-C4 79°; C2-C3-C4-O5 168°; C3-C4-O5-H16 -179°; C3-C4-C6-O7 72°; hydrogen bond O7-H···O1 1.80 Å                                  1.06
3          H10-O1-C2-C3 -171°; O1-C2-C3-C4 66°; C2-C3-C4-O5 66°; C3-C4-O5-H16 171°; C3-C4-C6-O7 -178°; hydrogen bond O5-H···O7 2.29 Å                                 1.20
4          H10-O1-C2-C3 177°; O1-C2-C3-C4 -65°; C2-C3-C4-O5 64°; C3-C4-O5-H16 -34°; C3-C4-C6-O7 -62°; hydrogen bond O5-H···O1 1.89 Å; hydrogen bond O7-H···O5 2.22 Å  1.83
5          H10-O1-C2-C3 -168°; O1-C2-C3-C4 68°; C2-C3-C4-O5 62°; C3-C4-O5-H16 77°; C3-C4-C6-O7 -62°; hydrogen bond O5-H···O7 2.25 Å                                   2.39